Reaction energies, calculated (gas phase, 298.15 K, ±0.02 to 0.06 eV):

reaction	type	reaction enthalpy (eV)	ΔG (eV)
NC(=O)N1CCN(N)CC1 + water (O) -> ammonia (N) + NN1CCN(C(=O)O)CC1	hydrolysis of the C(=O)-N bond	-0.077	-0.081
NC(=O)N1CCN(N)CC1 + chlorine (ClCl) -> NC(=O)N1CCN(N)C(Cl)C1 + hydrogen chloride (Cl)	chlorination of a saturated carbon	-1.571	-1.536
NC(=O)N1CCN(N)CC1 + chlorine (ClCl) -> NC(=O)N1CCN(N)CC1Cl + hydrogen chloride (Cl)	chlorination of a saturated carbon	-1.419	-1.389
CCOC1CCCC1S + chlorine (ClCl) -> CCOC1CCCC1(S)Cl + hydrogen chloride (Cl)	chlorination of a saturated carbon	-1.302	-1.252
CCOC1CCCC1S + methane (C) -> ethane (CC) + COC1CCCC1S	exchange of groups with methane	0.259	0.230
CCOC1CCCC1S + chlorine (ClCl) -> CCOC1CCC(Cl)C1S + hydrogen chloride (Cl)	chlorination of a saturated carbon	-1.349	-1.297
COC(=O)CCCCN(C)C + methane (C) -> CCCCCN(C)C + methyl formate (COC=O)	exchange of groups with methane	0.464	0.335
COC(=O)CCCCN(C)C + methane (C) -> CCCC(=O)OC + CCN(C)C	exchange of groups with methane	0.156	0.029
COC(=O)CCCCN(C)C + chlorine (ClCl) -> CN(C)CCCCC(=O)OCCl + hydrogen chloride (Cl)	chlorination of a saturated carbon	-1.277	-1.216
COC(=O)CCCCN(C)C + water (O) -> CN(C)CCCCC(=O)O + methanol (CO)	hydrolysis of the C(=O)-O bond	0.208	0.148
COC(=O)CCCCN(C)C + chlorine (ClCl) -> COC(=O)CCCC(Cl)N(C)C + hydrogen chloride (Cl)	chlorination of a saturated carbon	-1.550	-1.544
Clc1ccc2nc(-c3ccccc3)[nH]c2c1 + nitric acid (O[N+](=O)[O-]) -> O=[N+]([O-])c1cc2nc(-c3ccccc3)[nH]c2cc1Cl + water (O)	nitration of the aromatic ring with nitric acid	-1.020	-0.956
Clc1ccc2nc(-c3ccccc3)[nH]c2c1 + nitric acid (O[N+](=O)[O-]) -> O=[N+]([O-])c1cccc(-c2nc3ccc(Cl)cc3[nH]2)c1 + water (O)	nitration of the aromatic ring with nitric acid	-1.303	-1.236
Clc1ccc2nc(-c3ccccc3)[nH]c2c1 + chlorine (ClCl) -> Clc1ccc2nc(-c3ccccc3)[nH]c2c1Cl + hydrogen chloride (Cl)	chlorination of the aromatic ring	-1.220	-1.192
Clc1ccc2nc(-c3ccccc3)[nH]c2c1 + chlorine (ClCl) -> Clc1cc(Cl)c2nc(-c3ccccc3)[nH]c2c1 + hydrogen chloride (Cl)	chlorination of the aromatic ring	-1.206	-1.182
CSC1CC(S)N(C=O)C1CO + hydrogen peroxide (OO) -> CS(=O)C1CC(S)N(C=O)C1CO + water (O)	oxidation of the sulfur atom with hydrogen peroxide	-2.330	-2.229
CSC1CC(S)N(C=O)C1CO + methane (C) -> methanol (CO) + CSC1CC(S)N(C=O)C1C	exchange of groups with methane	0.288	0.180
CSC1CC(S)N(C=O)C1CO + chlorine (ClCl) -> CSC1(Cl)CC(S)N(C=O)C1CO + hydrogen chloride (Cl)	chlorination of a saturated carbon	-1.226	-1.176
CSC1CC(S)N(C=O)C1CO + hydrogen peroxide (OO) -> CSC1CC(S)N(C(=O)O)C1CO + water (O)	oxidation of the C(=O)-H group with hydrogen peroxide	-3.628	-3.560
CSC1CC(S)N(C=O)C1CO + chlorine (ClCl) -> O=CN1C(S)CC(SCCl)C1CO + hydrogen chloride (Cl)	chlorination of a saturated carbon	-1.181	-1.142
CSC1CC(S)N(C=O)C1CO -> C=C1C(SC)CC(S)N1C=O + water (O)	loss of water	0.227	-0.271
CSC1CC(S)N(C=O)C1CO -> CSC1CC(S)N(C=O)C1C=O + hydrogen ([H][H])	loss of hydrogen from the alcohol	0.902	0.480
C#Cc1conc1NC + chlorine (ClCl) -> C#Cc1c(NC)noc1Cl + hydrogen chloride (Cl)	chlorination of the aromatic ring	-1.154	-1.138
C#Cc1conc1NC + methane (C) -> acetylene (C#C) + CNc1nocc1C	exchange of groups with methane	0.359	0.354
C#Cc1conc1NC + hydrogen ([H][H]) -> C=Cc1conc1NC	hydrogenation of the C#C bond to C=C	-1.758	-1.355
C#Cc1conc1NC + chlorine (ClCl) -> C#Cc1conc1NCCl + hydrogen chloride (Cl)	chlorination of a saturated carbon	-1.269	-1.229
C#Cc1conc1NC + nitric acid (O[N+](=O)[O-]) -> C#Cc1c(NC)noc1[N+](=O)[O-] + water (O)	nitration of the aromatic ring with nitric acid	-0.876	-0.827
CC(=O)OC1CCC(CC#N)C1 + water (O) -> CC(=O)OC1CCC(CC(N)=O)C1	addition of water to the C≡N bond	-0.711	-0.243
CC(=O)OC1CCC(CC#N)C1 + chlorine (ClCl) -> CC(=O)OC1CC(Cl)C(CC#N)C1 + hydrogen chloride (Cl)	chlorination of a saturated carbon	-1.338	-1.310
CC(=O)OC1CCC(CC#N)C1 + methane (C) -> hydrogen cyanide (C#N) + CCC1CCC(OC(C)=O)C1	exchange of groups with methane	0.460	0.429
CC(=O)OC1CCC(CC#N)C1 + chlorine (ClCl) -> CC(=O)OC1CC(CC#N)CC1Cl + hydrogen chloride (Cl)	chlorination of a saturated carbon	-1.297	-1.256
CC(=O)OC1CCC(CC#N)C1 + water (O) -> acetic acid (CC(=O)O) + N#CCC1CCC(O)C1	hydrolysis of the C(=O)-O bond	0.164	0.101
C=CCSC=CBr + hydrogen chloride (Cl) -> C=CCSCC(Cl)Br	addition of hydrogen chloride to the C=C bond	-0.492	-0.013
C=CCSC=CBr + hydrogen chloride (Cl) -> ClCCCSC=CBr	addition of hydrogen chloride to the C=C bond	-0.657	-0.172
C=CCSC=CBr + hydrogen chloride (Cl) -> C=CCSC=CCl + hydrogen bromide (Br)	exchange of bromine for chlorine	0.061	0.056
C=CCSC=CBr + methane (C) -> ethylene (C=C) + CCSC=CBr	exchange of groups with methane	0.241	0.201
C=CCSC=CBr + chlorine (ClCl) -> C=CC(Cl)SC=CBr + hydrogen chloride (Cl)	chlorination of a saturated carbon	-1.168	-1.131
C=CCSC=CBr + bromine (BrBr) -> C=CCSC(Br)C(Br)Br	addition of bromine to the C=C bond	-0.972	-0.457
C=CCSC=CBr + methane (C) -> propene (C=CC) + CSC=CBr	exchange of groups with methane	0.167	0.061
C=CCSC=CBr + bromine (BrBr) -> BrC=CSCC(Br)CBr	addition of bromine to the C=C bond	-1.223	-0.695
CC(=O)c1c(O)ccnc1SCNS(=O)(=O)c1cnc(NO)nn1 + nitric acid (O[N+](=O)[O-]) -> CC(=O)c1c(O)cc([N+](=O)[O-])nc1SCNS(=O)(=O)c1cnc(NO)nn1 + water (O)	nitration of the aromatic ring with nitric acid	-1.143	-1.128
CC(=O)c1c(O)ccnc1SCNS(=O)(=O)c1cnc(NO)nn1 + methylamine (CN) -> CN=C(C)c1c(O)ccnc1SCNS(=O)(=O)c1cnc(NO)nn1 + water (O)	imine formation with methylamine	-0.095	-0.073
CC(=O)c1c(O)ccnc1SCNS(=O)(=O)c1cnc(NO)nn1 + hydrogen ([H][H]) -> CC(O)c1c(O)ccnc1SCNS(=O)(=O)c1cnc(NO)nn1	hydrogenation of the C=O bond	-0.219	0.045
CC(=O)c1c(O)ccnc1SCNS(=O)(=O)c1cnc(NO)nn1 + methanol (CO) -> COC(C)(O)c1c(O)ccnc1SCNS(=O)(=O)c1cnc(NO)nn1	addition of methanol to the carbonyl group	-0.109	0.392
CC(=O)c1c(O)ccnc1SCNS(=O)(=O)c1cnc(NO)nn1 + hydrogen peroxide (OO) -> CC(=O)c1c(O)ccnc1S(=O)CNS(=O)(=O)c1cnc(NO)nn1 + water (O)	oxidation of the sulfur atom with hydrogen peroxide	-1.735	-1.751
CC(=O)c1c(O)ccnc1SCNS(=O)(=O)c1cnc(NO)nn1 + hydrogen cyanide (C#N) -> CC(O)(C#N)c1c(O)ccnc1SCNS(=O)(=O)c1cnc(NO)nn1	addition of hydrogen cyanide to the carbonyl group	0.081	0.536
CC(=O)c1c(O)ccnc1SCNS(=O)(=O)c1cnc(NO)nn1 + nitric acid (O[N+](=O)[O-]) -> CC(=O)c1c(SCNS(=O)(=O)c2cnc(NO)nn2)ncc([N+](=O)[O-])c1O + water (O)	nitration of the aromatic ring with nitric acid	-1.002	-0.964
CC(=O)c1c(O)ccnc1SCNS(=O)(=O)c1cnc(NO)nn1 + chlorine (ClCl) -> CC(=O)c1c(O)ccnc1SCNS(=O)(=O)c1nnc(NO)nc1Cl + hydrogen chloride (Cl)	chlorination of the aromatic ring	-0.963	-0.986
CC(=O)Nc1ccc2ccc(C#N)cc2n1 + water (O) -> CC(=O)Nc1ccc2ccc(C(N)=O)cc2n1	addition of water to the C≡N bond	-0.780	-0.284
CC(=O)Nc1ccc2ccc(C#N)cc2n1 + methane (C) -> hydrogen cyanide (C#N) + CC(=O)Nc1ccc2ccc(C)cc2n1	exchange of groups with methane	0.347	0.311
CC(=O)Nc1ccc2ccc(C#N)cc2n1 + nitric acid (O[N+](=O)[O-]) -> CC(=O)Nc1ccc2c([N+](=O)[O-])cc(C#N)cc2n1 + water (O)	nitration of the aromatic ring with nitric acid	-1.057	-0.994
CC(=O)Nc1ccc2ccc(C#N)cc2n1 + nitric acid (O[N+](=O)[O-]) -> CC(=O)Nc1cc([N+](=O)[O-])c2ccc(C#N)cc2n1 + water (O)	nitration of the aromatic ring with nitric acid	-1.015	-0.958
CC(=O)Nc1ccc2ccc(C#N)cc2n1 + chlorine (ClCl) -> N#Cc1ccc2ccc(NC(=O)CCl)nc2c1 + hydrogen chloride (Cl)	chlorination of a saturated carbon	-1.121	-1.070
CC(=O)Nc1ccc2ccc(C#N)cc2n1 + water (O) -> acetic acid (CC(=O)O) + N#Cc1ccc2ccc(N)nc2c1	hydrolysis of the C(=O)-N bond	0.015	-0.046
CC(=O)Nc1ccc2ccc(C#N)cc2n1 + chlorine (ClCl) -> CC(=O)Nc1ccc2cc(Cl)c(C#N)cc2n1 + hydrogen chloride (Cl)	chlorination of the aromatic ring	-1.163	-1.135
CC(=O)Nc1ccc2ccc(C#N)cc2n1 + chlorine (ClCl) -> CC(=O)Nc1nc2cc(C#N)ccc2cc1Cl + hydrogen chloride (Cl)	chlorination of the aromatic ring	-1.082	-1.034
C=CCCCNC(C)=O + water (O) -> CC(=O)NCCCCCO	addition of water to the C=C bond	-0.427	0.119
C=CCCCNC(C)=O + chlorine (ClCl) -> C=CCC(Cl)CNC(C)=O + hydrogen chloride (Cl)	chlorination of a saturated carbon	-1.411	-1.368
C=CCCCNC(C)=O + water (O) -> C=CCCCN + acetic acid (CC(=O)O)	hydrolysis of the C(=O)-N bond	0.287	0.231
C=CCCCNC(C)=O + chlorine (ClCl) -> C=CCCCNC(=O)CCl + hydrogen chloride (Cl)	chlorination of a saturated carbon	-1.194	-1.133
C=CCCCNC(C)=O + methane (C) -> C=CCCCNC=O + ethane (CC)	exchange of groups with methane	0.397	0.392
C=CCCCNC(C)=O + bromine (BrBr) -> CC(=O)NCCCC(Br)CBr	addition of bromine to the C=C bond	-1.364	-0.820
C=CCCCNC(C)=O + water (O) -> CC(=O)NCCCC(C)O	addition of water to the C=C bond	-0.493	-0.022
C=CCCCNC(C)=O + 1,3-butadiene (C=CC=C) -> CC(=O)NCCCC1CC=CCC1	Diels-Alder reaction with 1,3-butadiene	-1.681	-1.043
Cc1cc(C=O)nc(C=O)c1 + hydrogen peroxide (OO) -> Cc1cc(C=O)nc(C(=O)O)c1 + water (O)	oxidation of the C(=O)-H group with hydrogen peroxide	-3.794	-3.721
Cc1cc(C=O)nc(C=O)c1 + methylamine (CN) -> CN=Cc1cc(C)cc(C=O)n1 + water (O)	imine formation with methylamine	-0.293	-0.239
Cc1cc(C=O)nc(C=O)c1 + chlorine (ClCl) -> Cc1cc(C=O)nc(C=O)c1Cl + hydrogen chloride (Cl)	chlorination of the aromatic ring	-1.070	-1.024
Cc1cc(C=O)nc(C=O)c1 + methanol (CO) -> COC(O)c1cc(C)cc(C=O)n1	addition of methanol to the carbonyl group	-0.481	0.078
Cc1cc(C=O)nc(C=O)c1 + nitric acid (O[N+](=O)[O-]) -> Cc1cc(C=O)nc(C=O)c1[N+](=O)[O-] + water (O)	nitration of the aromatic ring with nitric acid	-0.897	-0.824
Cc1cc(C=O)nc(C=O)c1 + water (O) -> Cc1cc(C=O)nc(C(O)O)c1	hydration of the carbonyl group	-0.259	0.234
Cc1cc(C=O)nc(C=O)c1 + hydroxylamine (NO) -> Cc1cc(C=O)nc(C=NO)c1 + water (O)	oxime formation	-0.595	-0.539